**Conformers (calculated, isolated molecules, atoms numbered as in the SMILES, hydrogens last, ±0.004 eV)**

C[S@](=O)/C=C(\O)CCc1ccccc1

{"conformer": "1", "shape": "C1-S2-C4-C5 98°; C4-C5-O6-H19 7°; C4-C5-C7-C8 119°; C5-C7-C8-C9 -58°; C7-C8-C9-C10 -79°; hydrogen bond O6-H···O3 1.68 Å", "energy_above_the_lowest_ev": 0.000}
{"conformer": "2", "shape": "C1-S2-C4-C5 97°; C4-C5-O6-H19 9°; C4-C5-C7-C8 -113°; C5-C7-C8-C9 62°; C7-C8-C9-C10 -91°; hydrogen bond O6-H···O3 1.68 Å", "energy_above_the_lowest_ev": 0.028}
{"conformer": "3", "shape": "C1-S2-C4-C5 97°; C4-C5-O6-H19 9°; C4-C5-C7-C8 -112°; C5-C7-C8-C9 -178°; C7-C8-C9-C10 -84°; hydrogen bond O6-H···O3 1.68 Å", "energy_above_the_lowest_ev": 0.073}
{"conformer": "4", "shape": "C1-S2-C4-C5 94°; C4-C5-O6-H19 9°; C4-C5-C7-C8 10°; C5-C7-C8-C9 61°; C7-C8-C9-C10 -137°; hydrogen bond O6-H···O3 1.69 Å", "energy_above_the_lowest_ev": 0.096}
{"conformer": "5", "shape": "C1-S2-C4-C5 96°; C4-C5-O6-H19 10°; C4-C5-C7-C8 4°; C5-C7-C8-C9 179°; C7-C8-C9-C10 -79°; hydrogen bond O6-H···O3 1.68 Å", "energy_above_the_lowest_ev": 0.102}

C[S@](=O)/C=C(\O)Cc1ccc(C#N)cc1

{"conformer": "1", "shape": "C1-S2-C4-C5 99°; C4-C5-O6-H20 8°; C4-C5-C7-C8 4°; C5-C7-C8-C9 -91°; hydrogen bond O6-H···O3 1.67 Å", "energy_above_the_lowest_ev": 0.000}
{"conformer": "2", "shape": "C1-S2-C4-C5 97°; C4-C5-O6-H20 8°; C4-C5-C7-C8 113°; C5-C7-C8-C9 -97°; hydrogen bond O6-H···O3 1.67 Å", "energy_above_the_lowest_ev": 0.019}
{"conformer": "3", "shape": "C1-S2-C4-C5 95°; C4-C5-O6-H20 9°; C4-C5-C7-C8 109°; C5-C7-C8-C9 -105°; hydrogen bond O6-H···O3 1.67 Å", "energy_above_the_lowest_ev": 0.020}
{"conformer": "4", "shape": "C1-S2-C4-C5 97°; C4-C5-O6-H20 10°; C4-C5-C7-C8 -111°; C5-C7-C8-C9 97°; hydrogen bond O6-H···O3 1.68 Å", "energy_above_the_lowest_ev": 0.025}
{"conformer": "5", "shape": "C1-S2-C4-C5 97°; C4-C5-O6-H20 10°; C4-C5-C7-C8 -108°; C5-C7-C8-C9 -74°; hydrogen bond O6-H···O3 1.67 Å", "energy_above_the_lowest_ev": 0.025}

C[S@](=O)C/C(O)=C\C(N)=O

{"conformer": "1", "shape": "C1-S2-C4-C5 59°; S2-C4-C5-O6 60°; C4-C5-O6-H16 -27°; C5-C7-C8-N9 -170°; C7-C8-N9-H18 15°; hydrogen bond O6-H···O3 1.79 Å", "energy_above_the_lowest_ev": 0.000}
{"conformer": "2", "shape": "C1-S2-C4-C5 171°; S2-C4-C5-O6 -58°; C4-C5-O6-H16 20°; C5-C7-C8-N9 179°; C7-C8-N9-H18 7°; hydrogen bond O6-H···O3 1.83 Å", "energy_above_the_lowest_ev": 0.097}
{"conformer": "3", "shape": "C1-S2-C4-C5 178°; S2-C4-C5-O6 80°; C4-C5-O6-H16 -176°; C5-C7-C8-N9 36°; C7-C8-N9-H18 173°; hydrogen bond N9-H···O3 1.91 Å", "energy_above_the_lowest_ev": 0.233}

C[S@](=O)C/C(O)=C/CCO

{"conformer": "1", "shape": "C1-S2-C4-C5 56°; S2-C4-C5-O6 55°; C4-C5-O6-H16 -23°; C5-C7-C8-C9 -3°; C7-C8-C9-O10 -64°; hydrogen bond O6-H···O3 1.76 Å", "energy_above_the_lowest_ev": 0.000}
{"conformer": "2", "shape": "C1-S2-C4-C5 55°; S2-C4-C5-O6 54°; C4-C5-O6-H16 -21°; C5-C7-C8-C9 84°; C7-C8-C9-O10 60°; hydrogen bond O6-H···O3 1.81 Å", "energy_above_the_lowest_ev": 0.030}
{"conformer": "3", "shape": "C1-S2-C4-C5 57°; S2-C4-C5-O6 56°; C4-C5-O6-H16 -26°; C5-C7-C8-C9 -121°; C7-C8-C9-O10 -59°; hydrogen bond O6-H···O3 1.82 Å", "energy_above_the_lowest_ev": 0.037}
{"conformer": "4", "shape": "C1-S2-C4-C5 56°; S2-C4-C5-O6 54°; C4-C5-O6-H16 -21°; C5-C7-C8-C9 -101°; C7-C8-C9-O10 -176°; hydrogen bond O6-H···O3 1.81 Å", "energy_above_the_lowest_ev": 0.064}
{"conformer": "5", "shape": "C1-S2-C4-C5 167°; S2-C4-C5-O6 -63°; C4-C5-O6-H16 31°; C5-C7-C8-C9 6°; C7-C8-C9-O10 -71°; hydrogen bond O6-H···O3 1.82 Å", "energy_above_the_lowest_ev": 0.074}